Electron affinities of radicals (computed, gas phase, 298.15 K, ±0.018 eV)

radical	anion	electron affinity (eV)
C=C[C](N)C=O	C=C[C-](N)C=O	1.492
C=CC([NH])C=O	C=CC([NH-])C=O	1.712
C=C[C](C=O)S(C)=O	C=C[C-](C=O)S(C)=O	2.610